Calculated bond lengths and angles (gas phase, atoms numbered as in the SMILES, hydrogens last)

C=CC[C@H](C=O)c1ccc(OC)cc1

bond: length (Å)
- C1=C2: 1.332
- C2-C3: 1.496
- C3-C4: 1.530
- C4-C5: 1.513
- C5=O6: 1.207
- C4-C7: 1.512
- C7:C8: 1.400
- C8:C9: 1.382
- C9:C10: 1.397
- C10-O11: 1.358
- O11-C12: 1.414
- C10:C13: 1.391
- C13:C14: 1.396
- C14:C7: 1.388

angle: value (degrees)
- C1-C2-C3: 124.0
- C2-C3-C4: 112.0
- C3-C4-C5: 111.7
- C3-C4-C7: 113.5
- C5-C4-C7: 108.1
- C4-C5-O6: 124.6
- C4-C7-C8: 120.2
- C4-C7-C14: 121.6
- C8-C7-C14: 118.2
- C7-C8-C9: 121.1
- C8-C9-C10: 120.1
- C9-C10-O11: 115.7
- C9-C10-C13: 119.7
- O11-C10-C13: 124.5

CP(C)CC(=O)NCCc1ccccc1

bond: length (Å)
- C1-P2: 1.831
- P2-C3: 1.836
- P2-C4: 1.857
- C4-C5: 1.508
- C5=O6: 1.222
- C5-N7: 1.359
- N7-C8: 1.448
- C8-C9: 1.532
- C9-C10: 1.503
- C10:C11: 1.396
- C11:C12: 1.390
- C12:C13: 1.391
- C13:C14: 1.390
- C14:C15: 1.392
- C15:C10: 1.395

angle: value (degrees)
- C1-P2-C3: 99.6
- C1-P2-C4: 99.5
- C3-P2-C4: 98.0
- P2-C4-C5: 109.9
- C4-C5-O6: 121.8
- C4-C5-N7: 115.6
- O6-C5-N7: 122.5
- C5-N7-C8: 120.8
- N7-C8-C9: 112.5
- C8-C9-C10: 111.7
- C9-C10-C11: 120.5
- C9-C10-C15: 120.9
- C11-C10-C15: 118.6
- C10-C11-C12: 120.9

OCCOCCc1nnsc1Br

bond: length (Å)
- O1-C2: 1.409
- C2-C3: 1.510
- C3-O4: 1.423
- O4-C5: 1.408
- C5-C6: 1.529
- C6-C7: 1.491
- C7:N8: 1.367
- N8:N9: 1.290
- N9:S10: 1.672
- S10:C11: 1.691
- C11-Br12: 1.859
- C11:C7: 1.373

angle: value (degrees)
- O1-C2-C3: 112.4
- C2-C3-O4: 109.9
- C3-O4-C5: 114.6
- O4-C5-C6: 111.6
- C5-C6-C7: 111.1
- C6-C7-N8: 120.8
- C6-C7-C11: 127.3
- N8-C7-C11: 111.9
- C7-N8-N9: 115.2
- N8-N9-S10: 111.4
- N9-S10-C11: 92.5
- S10-C11-Br12: 124.1
- S10-C11-C7: 109.0
- Br12-C11-C7: 126.9

C[C@H](CCc1ccccc1)C[N+](=O)[O-]

bond: length (Å)
- C1-C2: 1.524
- C2-C3: 1.527
- C3-C4: 1.532
- C4-C5: 1.506
- C5:C6: 1.396
- C6:C7: 1.389
- C7:C8: 1.392
- C8:C9: 1.389
- C9:C10: 1.392
- C2-C11: 1.522
- C11-N12: 1.493
- N12=O13: 1.221
- N12-O14: 1.223
- C10:C5: 1.393

angle: value (degrees)
- C1-C2-C3: 112.4
- C1-C2-C11: 108.3
- C3-C2-C11: 110.7
- C2-C3-C4: 113.9
- C3-C4-C5: 112.6
- C4-C5-C6: 120.4
- C4-C5-C10: 121.1
- C6-C5-C10: 118.5
- C5-C6-C7: 120.8
- C6-C7-C8: 120.2
- C7-C8-C9: 119.6
- C8-C9-C10: 120.0
- C9-C10-C5: 120.9
- C2-C11-N12: 110.5

CO[C@]12[C@H](/C=N/O)NCN[C@H](F)[C@H]1CCN2C(F)(F)F

bond: length (Å)
- C1-O2: 1.416
- O2-C3: 1.428
- C3-C4: 1.549
- C4-C5: 1.513
- C5=N6: 1.273
- N6-O7: 1.403
- C4-N8: 1.451
- N8-C9: 1.464
- C9-N10: 1.439
- N10-C11: 1.421
- C11-F12: 1.395
- C11-C13: 1.524
- C13-C14: 1.526
- C14-C15: 1.523
- C15-N16: 1.471
- N16-C17: 1.385
- C17-F18: 1.348
- C17-F19: 1.348
- C17-F20: 1.335
- C13-C3: 1.540
- N16-C3: 1.459

angle: value (degrees)
- C1-O2-C3: 115.9
- O2-C3-C4: 108.1
- O2-C3-C13: 103.6
- O2-C3-N16: 110.3
- C4-C3-C13: 116.2
- C4-C3-N16: 115.7
- C13-C3-N16: 102.2
- C3-C4-C5: 109.5
- C3-C4-N8: 111.6
- C5-C4-N8: 116.4
- C4-C5-N6: 118.6
- C5-N6-O7: 110.5
- C4-N8-C9: 117.1
- N8-C9-N10: 112.0